## Calculated bond dissociation enthalpies of CSc1ccc(O)c(C(=O)O)c1 (gas phase, 298.15 K, from a machine-learned potential, ±0.5 kcal/mol)

bond: radicals formed, bond dissociation enthalpy (kcal/mol)
C-O: CSc1cc[c]c(C(=O)O)c1 + hydroxyl radical ([OH]), 117.7
C-H: CSc1c[c]c(O)c(C(=O)O)c1 + hydrogen atom ([H]), 115.1
O-H: CSc1ccc(O)c(C([O])=O)c1 + hydrogen atom ([H]), 113.0
C-C: CSc1c[c]c(O)cc1 + O=[C]O, 112.9
C-H: CSc1[c]c(C(=O)O)c(O)cc1 + hydrogen atom ([H]), 112.8
C-H: CSc1[c]cc(O)c(C(=O)O)c1 + hydrogen atom ([H]), 112.2
C-O: CSc1ccc(O)c([C]=O)c1 + hydroxyl radical ([OH]), 111.3
C-H: [CH2]Sc1ccc(O)c(C(=O)O)c1 + hydrogen atom ([H]), 93.6
C-S: C[S] + O=C(O)c1c[c]ccc1O, 86.6
O-H: CSc1ccc([O])c(C(=O)O)c1 + hydrogen atom ([H]), 85.5
C-S: methyl radical ([CH3]) + O=C(O)c1cc([S])ccc1O, 65.2